**Acidities (computed, gas phase, 298.15 K, ±0.5 kcal/mol)**

CC#CCC(=S)OCS

| ion formed | atom | deprotonation enthalpy (kcal/mol) |
| --- | --- | --- |
| CC#CCC(=S)OC[S-] | S | 340.0 |

CC(C)C(C)(C)CN

| ion formed | atom | deprotonation enthalpy (kcal/mol) |
| --- | --- | --- |
| CC(C)C(C)(C)C[NH-] | N | 392.6 |